Electron affinities of radicals (calculated, isolated molecules, 298.15 K, from a machine-learned potential, ±0.6 kcal/mol):

{"radical": "C#Cc1cccc(NCOC([CH2])=O)c1", "anion": "C#Cc1cccc(NCOC([CH2-])=O)c1", "electron_affinity_kcal_per_mol": 49.3}
{"radical": "C#Cc1cccc([N]COC(C)=O)c1", "anion": "C#Cc1cccc([N-]COC(C)=O)c1", "electron_affinity_kcal_per_mol": 53.5}
{"radical": "[C]#Cc1cccc(NCOC(C)=O)c1", "anion": "[C-]#Cc1cccc(NCOC(C)=O)c1", "electron_affinity_kcal_per_mol": 73.6}